# Calculated bond dissociation enthalpies of CC(O)C(O)[Si](C)(C)C (isolated molecules, 298.15 K, ±2 kJ/mol)

| bond | radicals formed | bond dissociation enthalpy (kJ/mol) |
| --- | --- | --- |
| C-C | C[CH]O + C[Si](C)(C)[CH]O | 329.1 |
| C-Si | CC(O)[CH]O + C[Si](C)C | 345.9 |
| C-C | [CH3] + C[Si](C)(C)C(O)[CH]O | 352.3 |
| C-H | CC(O)[C](O)[Si](C)(C)C + [H] | 371.5 |
| C-O | CC(O)[CH][Si](C)(C)C + [OH] | 374.4 |
| C-H | C[C](O)C(O)[Si](C)(C)C + [H] | 381.1 |
| C-Si | CC(O)C(O)[Si](C)C + [CH3] | 385.7 |
| O-H | CC(O)C([O])[Si](C)(C)C + [H] | 390.1 |
| C-O | C[CH]C(O)[Si](C)(C)C + [OH] | 394.0 |
| C-H | [CH2][Si](C)(C)C(O)C(C)O + [H] | 421.1 |
| C-H | [CH2]C(O)C(O)[Si](C)(C)C + [H] | 426.2 |
| O-H | CC([O])C(O)[Si](C)(C)C + [H] | 440.9 |